Enthalpies of homolysis (calculated, gas phase, 298.15 K, some bonds left out, machine-learned potential, ±0.4 kcal/mol):

C#CC(C)N=O:

| bond | radicals formed | enthalpy of homolysis (kcal/mol) |
| --- | --- | --- |
| C-C | [C]#C + C[CH]N=O | 91.4 |
| C-C | C#C[CH]N=O + [CH3] | 58.8 |
| C-N | C#C[CH]C + [N]=O | 26.5 |
| C-H | [C]#CC(C)N=O + [H] | 133.8 |
| C-H | C#C[C](C)N=O + [H] | 65.9 |

C#CC(CC=C)N=O:

| bond | radicals formed | enthalpy of homolysis (kcal/mol) |
| --- | --- | --- |
| C-C | [C]#C + C=CC[CH]N=O | 91.7 |
| C-C | C#C[CH]N=O + [CH2]C=C | 43.5 |
| C-N | C#C[CH]CC=C + [N]=O | 26.8 |
| C-H | [C]#CC(CC=C)N=O + [H] | 133.4 |
| C-H | C#C[C](CC=C)N=O + [H] | 67.0 |
| C-H | C#CC([CH]C=C)N=O + [H] | 84.7 |
| C-H | C#CC(C[C]=C)N=O + [H] | 108.5 |
| C-H | [CH]=CCC(C#C)N=O + [H] | 111.4 |